A distorted molecule, calculated forces (eV/Å, ±0.009) and positions (Å). Atoms in the order of the SMILES, hydrogens last

**NC/C=C/C=N/CCl**

Energy above the relaxed shape: 0.676 eV

17
forces, positions
N -1.777 3.635 2.183 2.361 0.668 2.010
C 3.375 -2.180 -2.486 1.204 1.639 1.772
C -1.583 3.764 1.072 0.244 1.091 0.756
C 0.462 -0.724 -0.465 0.218 -0.044 0.109
C 1.233 -1.343 0.558 -0.830 -0.364 -0.846
N -0.316 -0.694 -0.678 -0.804 -1.508 -1.402
C 0.268 2.753 1.511 -1.897 -1.792 -2.345
Cl -0.635 -0.774 0.368 -2.944 -3.006 -1.705
H -0.890 -2.217 1.090 1.998 -0.147 2.363
H 1.298 -0.232 -2.593 2.879 0.440 1.242
H -0.403 -0.186 -0.024 1.687 2.553 1.393
H -0.875 0.134 1.538 0.767 1.894 2.681
H 0.445 -1.008 -0.057 -0.553 1.865 0.567
H -0.206 -0.466 -0.198 1.041 -0.723 0.269
H -0.906 0.969 -0.254 -1.612 0.331 -0.998
H 0.226 -0.171 -1.015 -1.472 -2.151 -3.242
H 0.286 -1.259 -0.550 -2.477 -0.822 -2.435